Calculated reaction enthalpies from bond strengths (gas phase, 298.15 K, bond dissociation enthalpies in kJ/mol, ±3 kJ/mol)

N#CCNS(=O)(=O)Cc1ccccc1 + N → NS(=O)(=O)Cc1ccccc1 + N#CCN: ΔH 9.4 kJ/mol
  broken: S-N in N#CCNS(=O)(=O)Cc1ccccc1 316.8, N-H in N 448.6
  formed: S-N in NS(=O)(=O)Cc1ccccc1 326.4, N-H in N#CCN 429.6